## Electron affinities of radicals (computed, gas phase, 298.15 K, from a machine-learned potential, ±2 kJ/mol)

radical,anion,electron affinity (kJ/mol)
[CH2]C(=O)ONCC1CC1,[CH2-]C(=O)ONCC1CC1,198.5
CC(=O)O[N]CC1CC1,CC(=O)O[N-]CC1CC1,129.0
[CH2]C(=O)ONCC1CCC1,[CH2-]C(=O)ONCC1CCC1,198.0
CC(=O)O[N]CC1CCC1,CC(=O)O[N-]CC1CCC1,129.0
[CH2]C(=O)ONCC1CO1,[CH2-]C(=O)ONCC1CO1,215.9
CC(=O)O[N]CC1CO1,CC(=O)O[N-]CC1CO1,155.6
[CH2]C(=O)ONCC=O,[CH2-]C(=O)ONCC=O,224.9
CC(=O)O[N]CC=O,CC(=O)O[N-]CC=O,175.5
[CH2]C(=O)ONCCC(=O)O,[CH2-]C(=O)ONCCC(=O)O,241.3
CC(=O)ONC[CH]C(=O)O,CC(=O)ONC[CH-]C(=O)O,210.4
CC(=O)ONCCC([O])=O,CC(=O)ONCCC(=O)[O-],359.4
[CH2]C(=O)ONCCCO,[CH2-]C(=O)ONCCCO,230.3
CC(=O)O[N]CCCO,CC(=O)O[N-]CCCO,157.5
CC(=O)ONCCC[O],CC(=O)ONCCC[O-],235.1
[CH2]C(=O)ONCCCl,[CH2-]C(=O)ONCCCl,217.1
CC(=O)O[N]CCCl,CC(=O)O[N-]CCCl,169.7
[CH2]C(=O)ONCCO,[CH2-]C(=O)ONCCO,231.7
CC(=O)O[N]CCO,CC(=O)O[N-]CCO,169.0
CC(=O)ONCC[O],CC(=O)ONCC[O-],233.1
[CH2]C(=O)ONCCc1ccccc1,[CH2-]C(=O)ONCCc1ccccc1,207.5
CC(=O)O[N]CCc1ccccc1,CC(=O)O[N-]CCc1ccccc1,144.1
[CH2]C(=O)ONCCl,[CH2-]C(=O)ONCCl,210.4
[CH2]C(=O)ONCN(C)C,[CH2-]C(=O)ONCN(C)C,196.5
CC(=O)O[N]CN(C)C,CC(=O)O[N-]CN(C)C,152.5
[CH2]C(=O)ONCP(C)C,[CH2-]C(=O)ONCP(C)C,209.3
CC(=O)O[N]CP(C)C,CC(=O)O[N-]CP(C)C,133.4